Relaxed molecules: calculated positions (Å); atoms in the order of the SMILES, hydrogens last

C=C[C@@H](S/C=C/N(C)C)C(=O)O

25
C=C[C@@H](S/C=C/N(C)C)C(=O)O
C 0.03 0.04 3.47
C 0.37 0.38 2.23
C 1.76 0.24 1.70
S 1.89 -1.07 0.41
C 0.74 -0.51 -0.79
C -0.42 -1.17 -0.95
N -1.35 -0.96 -1.94
C -2.72 -1.29 -1.63
C -1.17 0.21 -2.78
C 2.27 1.51 1.09
O 1.60 2.29 0.46
O 3.59 1.68 1.28
H -0.99 0.14 3.81
H 0.75 -0.35 4.17
H -0.36 0.77 1.53
H 2.45 -0.09 2.48
H 1.03 0.33 -1.41
H -0.66 -1.98 -0.28
H -2.75 -2.21 -1.05
H -3.22 -0.50 -1.05
H -3.27 -1.45 -2.56
H -0.19 0.18 -3.25
H -1.93 0.21 -3.55
H -1.25 1.14 -2.21
H 3.83 2.48 0.81

Bonds of each atom but hydrogen, with their lengths:
C1: C2 1.33, H13 1.08, H14 1.08
C2: C1 1.33, C3 1.49, H15 1.08
C3: C2 1.49, S4 1.84, C10 1.50, H16 1.09
S4: C3 1.84, C5 1.75
C5: S4 1.75, C6 1.34, H17 1.08
C6: C5 1.34, N7 1.37, H18 1.08
N7: C6 1.37, C8 1.44, C9 1.45
C8: N7 1.44, H19 1.09, H20 1.10, H21 1.09
C9: N7 1.45, H22 1.09, H23 1.08, H24 1.09
C10: C3 1.50, O11 1.21, O12 1.34
O11: C10 1.21
O12: C10 1.34, H25 0.96

Double bonds: C1=C2, C5=C6, C10=O11

Angles: C1–C2–C3 123°, C2–C3–S4 112°, C2–C3–C10 112°, S4–C3–C10 107°, C3–S4–C5 102°, S4–C5–C6 119°, C5–C6–N7 126°, C6–N7–C8 117°, C6–N7–C9 117°, C8–N7–C9 115°, C3–C10–O11 125°, C3–C10–O12 113°, O11–C10–O12 123°

C=C[C@@H](N)OC/C=C\P(C)C

27
C=C[C@@H](N)OC/C=C\P(C)C
C -1.87 2.09 0.89
C -2.15 1.44 2.02
C -2.17 -0.06 2.15
N -3.53 -0.48 2.36
O -1.61 -0.72 1.02
C -0.19 -0.70 1.01
C 0.25 -1.59 -0.10
C 1.09 -1.25 -1.09
P 1.82 0.40 -1.32
C 1.65 0.50 -3.15
C 3.60 -0.08 -1.25
H -1.61 1.55 -0.02
H -1.89 3.17 0.84
H -2.41 1.99 2.91
H -1.59 -0.35 3.03
H -4.10 -0.19 1.58
H -3.57 -1.49 2.42
H 0.18 -1.09 1.96
H 0.19 0.31 0.88
H -0.15 -2.60 -0.07
H 1.34 -2.01 -1.83
H 0.60 0.64 -3.41
H 2.02 -0.39 -3.65
H 2.21 1.37 -3.52
H 3.87 -0.31 -0.22
H 4.21 0.77 -1.58
H 3.82 -0.94 -1.87

Bonds of each atom but hydrogen, with their lengths:
C1: C2 1.33, H12 1.09, H13 1.08
C2: C1 1.33, C3 1.51, H14 1.08
C3: C2 1.51, N4 1.44, O5 1.42, H15 1.09
N4: C3 1.44, H16 1.01, H17 1.01
O5: C3 1.42, C6 1.42
C6: O5 1.42, C7 1.49, H18 1.09, H19 1.09
C7: C6 1.49, C8 1.34, H20 1.09
C8: C7 1.34, P9 1.82, H21 1.09
P9: C8 1.82, C10 1.84, C11 1.84
C10: P9 1.84, H22 1.09, H23 1.09, H24 1.10
C11: P9 1.84, H25 1.09, H26 1.10, H27 1.08

Double bonds: C1=C2, C7=C8

Angles: C1–C2–C3 124°, C2–C3–N4 108°, C2–C3–O5 113°, N4–C3–O5 111°, C3–O5–C6 113°, O5–C6–C7 107°, C6–C7–C8 126°, C7–C8–P9 125°, C8–P9–C10 98°, C8–P9–C11 98°, C10–P9–C11 98°

C1=CC=CC(C2CCC2)C=C1

25
C1=CC=CC(C2CCC2)C=C1
C 2.29 -1.98 -0.84
C 2.68 -0.81 -1.42
C 2.47 0.51 -0.87
C 1.40 0.87 -0.13
C 0.23 -0.05 0.05
C -0.98 0.64 0.64
C -2.32 -0.12 0.71
C -3.04 1.20 0.35
C -1.70 1.72 -0.20
C 0.70 -1.20 0.89
C 1.59 -2.10 0.41
H 2.64 -2.89 -1.30
H 3.32 -0.87 -2.29
H 3.24 1.25 -1.05
H 1.36 1.85 0.33
H -0.04 -0.45 -0.94
H -0.73 1.04 1.63
H -2.39 -0.84 -0.11
H -2.58 -0.62 1.63
H -3.33 1.74 1.25
H -3.89 1.15 -0.32
H -1.44 2.77 -0.03
H -1.60 1.50 -1.27
H 0.29 -1.32 1.89
H 1.82 -2.97 1.01

Bonds of each atom but hydrogen, with their lengths:
C1: C2 1.36, C11 1.44, H12 1.08
C2: C1 1.36, C3 1.45, H13 1.08
C3: C2 1.45, C4 1.35, H14 1.08
C4: C3 1.35, C5 1.50, H15 1.08
C5: C4 1.50, C6 1.51, C10 1.50, H16 1.10
C6: C5 1.51, C7 1.54, C9 1.55, H17 1.10
C7: C6 1.54, C8 1.55, H18 1.09, H19 1.08
C8: C7 1.55, C9 1.54, H20 1.09, H21 1.08
C9: C6 1.55, C8 1.54, H22 1.09, H23 1.10
C10: C5 1.50, C11 1.35, H24 1.09
C11: C1 1.44, C10 1.35, H25 1.08

Double bonds: C1=C2, C3=C4, C10=C11

Angles: C2–C1–C11 126°, C1–C2–C3 125°, C2–C3–C4 125°, C3–C4–C5 121°, C4–C5–C6 113°, C4–C5–C10 107°, C6–C5–C10 112°, C5–C6–C7 119°, C5–C6–C9 119°, C7–C6–C9 88°, C6–C7–C8 88°, C7–C8–C9 88°, C6–C9–C8 89°, C5–C10–C11 121°, C1–C11–C10 125°

C[Si](C)(C)C/C(O)=C\C(N)=O

26
C[Si](C)(C)C/C(O)=C\C(N)=O
C -1.78 -0.04 -0.74
Si -0.88 1.04 0.49
C -0.56 2.72 -0.24
C -1.88 1.20 2.06
C 0.76 0.23 0.98
C 1.62 -0.09 -0.18
O 2.36 0.98 -0.57
C 1.69 -1.26 -0.85
C 0.94 -2.47 -0.49
N 1.24 -3.57 -1.26
O 0.08 -2.54 0.38
H -1.18 -0.17 -1.65
H -2.73 0.42 -1.03
H -1.97 -1.02 -0.32
H -1.49 3.21 -0.53
H 0.07 2.65 -1.13
H -0.05 3.37 0.47
H -2.85 1.66 1.87
H -2.05 0.22 2.51
H -1.36 1.82 2.80
H 1.30 0.93 1.62
H 0.52 -0.67 1.53
H 2.88 0.74 -1.34
H 2.36 -1.33 -1.69
H 2.09 -3.59 -1.78
H 0.86 -4.44 -0.94

Bonds of each atom but hydrogen, with their lengths:
C1: Si2 1.87, H12 1.10, H13 1.09, H14 1.08
Si2: C1 1.87, C3 1.86, C4 1.87, C5 1.89
C3: Si2 1.86, H15 1.09, H16 1.09, H17 1.09
C4: Si2 1.87, H18 1.09, H19 1.09, H20 1.10
C5: Si2 1.89, C6 1.48, H21 1.09, H22 1.08
C6: C5 1.48, O7 1.36, C8 1.35
O7: C6 1.36, H23 0.96
C8: C6 1.35, C9 1.47, H24 1.08
C9: C8 1.47, N10 1.38, O11 1.23
N10: C9 1.38, H25 1.00, H26 1.00
O11: C9 1.23

Double bonds: C6=C8, C9=O11

Angles: C1–Si2–C3 110°, C1–Si2–C4 110°, C1–Si2–C5 110°, C3–Si2–C4 110°, C3–Si2–C5 110°, C4–Si2–C5 106°, Si2–C5–C6 113°, C5–C6–O7 112°, C5–C6–C8 127°, O7–C6–C8 121°, C6–C8–C9 124°, C8–C9–N10 114°, C8–C9–O11 125°, N10–C9–O11 120°

N#CC1=CCC[C@@H]1CCO

21
N#CC1=CCC[C@@H]1CCO
N -1.96 2.52 0.75
C -1.26 1.84 0.12
C -0.35 0.97 -0.55
C -0.32 0.76 -1.87
C 0.77 -0.22 -2.23
C 1.62 -0.27 -0.95
C 0.68 0.15 0.20
C 0.05 -1.06 0.90
C -1.07 -0.72 1.87
O -0.66 0.24 2.83
H -0.99 1.21 -2.59
H 1.34 0.09 -3.10
H 0.33 -1.19 -2.47
H 2.43 0.45 -1.03
H 2.06 -1.25 -0.77
H 1.19 0.75 0.95
H 0.85 -1.58 1.44
H -0.34 -1.76 0.15
H -1.36 -1.63 2.41
H -1.95 -0.37 1.33
H -1.07 1.08 2.61

Bonds of each atom but hydrogen, with their lengths:
N1: C2 1.16
C2: N1 1.16, C3 1.43
C3: C2 1.43, C4 1.34, C7 1.52
C4: C3 1.34, C5 1.51, H11 1.08
C5: C4 1.51, C6 1.54, H12 1.09, H13 1.09
C6: C5 1.54, C7 1.54, H14 1.09, H15 1.09
C7: C3 1.52, C6 1.54, C8 1.53, H16 1.09
C8: C7 1.53, C9 1.52, H17 1.10, H18 1.10
C9: C8 1.52, O10 1.42, H19 1.10, H20 1.09
O10: C9 1.42, H21 0.96

Double bond: C3=C4
Triple bond: N1#C2

Angles: N1–C2–C3 175°, C2–C3–C4 125°, C2–C3–C7 122°, C4–C3–C7 113°, C3–C4–C5 111°, C4–C5–C6 103°, C5–C6–C7 106°, C3–C7–C6 101°, C3–C7–C8 112°, C6–C7–C8 112°, C7–C8–C9 115°, C8–C9–O10 112°

C#CCC1CC1

14
C#CCC1CC1
C -1.98 1.67 0.04
C -0.81 1.43 -0.15
C 0.60 1.13 -0.38
C 0.96 -0.32 -0.13
C 0.00 -1.43 -0.46
C 0.31 -1.10 0.97
H -3.00 1.89 0.21
H 0.84 1.39 -1.42
H 1.20 1.77 0.26
H 2.01 -0.53 -0.30
H -0.97 -1.14 -0.83
H 0.41 -2.34 -0.88
H 0.92 -1.79 1.54
H -0.47 -0.60 1.54

Bonds of each atom but hydrogen, with their lengths:
C1: C2 1.21, H7 1.06
C2: C1 1.21, C3 1.46
C3: C2 1.46, C4 1.51, H8 1.10, H9 1.09
C4: C3 1.51, C5 1.50, C6 1.50, H10 1.08
C5: C4 1.50, C6 1.50, H11 1.08, H12 1.08
C6: C4 1.50, C5 1.50, H13 1.08, H14 1.09

Triple bond: C1#C2

Angles: C1–C2–C3 180°, C2–C3–C4 114°, C3–C4–C5 121°, C3–C4–C6 121°, C5–C4–C6 60°, C4–C5–C6 60°, C4–C6–C5 60°

Nc1ccc(/C=C/Cl)cc1

18
Nc1ccc(/C=C/Cl)cc1
N -2.66 -1.55 -1.28
C -1.52 -0.96 -0.72
C -0.76 -1.64 0.23
C 0.33 -1.02 0.83
C 0.70 0.29 0.50
C 1.86 0.88 1.16
C 2.41 2.06 0.86
Cl 3.78 2.67 1.71
C -0.08 0.96 -0.45
C -1.16 0.35 -1.05
H -2.92 -1.18 -2.18
H -2.65 -2.55 -1.28
H -1.03 -2.65 0.51
H 0.91 -1.56 1.57
H 2.31 0.30 1.96
H 2.06 2.72 0.09
H 0.16 1.98 -0.72
H -1.75 0.90 -1.77

Bonds of each atom but hydrogen, with their lengths:
N1: C2 1.40, H11 1.01, H12 1.00
C2: N1 1.40, C3 1.39, C10 1.40
C3: C2 1.39, C4 1.39, H13 1.08
C4: C3 1.39, C5 1.40, H14 1.08
C5: C4 1.40, C6 1.46, C9 1.40
C6: C5 1.46, C7 1.34, H15 1.09
C7: C6 1.34, Cl8 1.72, H16 1.07
Cl8: C7 1.72
C9: C5 1.40, C10 1.38, H17 1.08
C10: C2 1.40, C9 1.38, H18 1.08

Double bond: C6=C7
Aromatic bonds: C2:C3, C2:C10, C3:C4, C4:C5, C5:C9, C9:C10

Angles: N1–C2–C3 121°, N1–C2–C10 121°, C3–C2–C10 119°, C2–C3–C4 120°, C3–C4–C5 122°, C4–C5–C6 119°, C4–C5–C9 117°, C6–C5–C9 124°, C5–C6–C7 126°, C6–C7–Cl8 122°, C5–C9–C10 121°, C2–C10–C9 121°

C#CNC(=S)NP(C)C

18
C#CNC(=S)NP(C)C
C -1.39 3.16 -0.75
C -0.78 2.38 -1.43
N -0.10 1.47 -2.15
C 0.51 0.35 -1.61
S 1.33 -0.70 -2.59
N 0.37 0.21 -0.28
P 1.15 -1.07 0.61
C -0.07 -2.42 0.36
C 0.58 -0.48 2.25
H -1.92 3.87 -0.16
H -0.01 1.57 -3.15
H -0.21 0.89 0.19
H -0.01 -2.75 -0.68
H 0.21 -3.25 1.00
H -1.08 -2.10 0.59
H 1.11 0.42 2.53
H 0.81 -1.25 2.99
H -0.50 -0.30 2.28

Bonds of each atom but hydrogen, with their lengths:
C1: C2 1.20, H10 1.06
C2: C1 1.20, N3 1.34
N3: C2 1.34, C4 1.38, H11 1.01
C4: N3 1.38, S5 1.65, N6 1.34
S5: C4 1.65
N6: C4 1.34, P7 1.74, H12 1.01
P7: N6 1.74, C8 1.84, C9 1.83
C8: P7 1.84, H13 1.09, H14 1.08, H15 1.08
C9: P7 1.83, H16 1.08, H17 1.09, H18 1.10

Double bond: C4=S5
Triple bond: C1#C2

Angles: C1–C2–N3 178°, C2–N3–C4 124°, N3–C4–S5 120°, N3–C4–N6 115°, S5–C4–N6 125°, C4–N6–P7 122°, N6–P7–C8 100°, N6–P7–C9 95°, C8–P7–C9 99°